## Proton affinities, computed (isolated molecules, 298.15 K, from a machine-learned potential, ±0.03 eV)

### COC(=O)C1CC(C(=O)Nc2nncs2)c2c(C=O)cccc21

ion formed	atom	proton affinity (eV)
COC(=O)C1CC(C(=O)Nc2[nH+]ncs2)c2c(C=O)cccc21	N	10.015
COC(=O)C1CC(C(=O)Nc2n[nH+]cs2)c2c(C=O)cccc21	N	9.836
COC(=O)C1CC(C(=[OH+])Nc2nncs2)c2c(C=O)cccc21	O	9.555
COC(=[OH+])C1CC(C(=O)Nc2nncs2)c2c(C=O)cccc21	O	9.069

### COC(=O)C1CC(CO)N1

ion formed	atom	proton affinity (eV)
COC(=O)C1CC(CO)[NH2+]1	N	9.950
COC(=[OH+])C1CC(CO)N1	O	9.148